## Computed conformers (gas phase, atoms numbered as in the SMILES, hydrogens last, ±0.4 kJ/mol)

### C1C[C@@H]2CCOCC[C@@H]2CCN1

| conformer | shape | relative energy (kJ/mol) |
| --- | --- | --- |
| 1 | differs in other angles | 0.0 |
| 2 | differs in other angles | 5.5 |
| 3 | differs in other angles | 6.8 |
| 4 | differs in other angles | 7.2 |
| 5 | differs in other angles | 10.1 |

### C1C[C@@H]2CCOCC[C@H]2CCN1

| conformer | shape | relative energy (kJ/mol) |
| --- | --- | --- |
| 1 | differs in other angles | 0.0 |
| 2 | differs in other angles | 1.1 |
| 3 | differs in other angles | 6.2 |
| 4 | differs in other angles | 18.8 |

### C1C[C@@H]2CCOCC[C@@H]2N1

| conformer | shape | relative energy (kJ/mol) |
| --- | --- | --- |
| 1 | differs in other angles | 0.0 |
| 2 | differs in other angles | 2.3 |
| 3 | differs in other angles | 5.0 |
| 4 | differs in other angles | 11.4 |
| 5 | differs in other angles | 15.2 |

### C1C[C@@H]2CCOCN[C@@H]2C1

| conformer | shape | relative energy (kJ/mol) |
| --- | --- | --- |
| 1 | differs in other angles | 0.0 |
| 2 | differs in other angles | 9.0 |
| 3 | differs in other angles | 9.0 |
| 4 | differs in other angles | 19.6 |

### C1C[C@@H]2CCOCN[C@H]2C1

| conformer | shape | relative energy (kJ/mol) |
| --- | --- | --- |
| 1 | differs in other angles | 0.0 |
| 2 | differs in other angles | 3.1 |
| 3 | differs in other angles | 10.8 |
| 4 | differs in other angles | 17.3 |
| 5 | differs in other angles | 21.8 |

### C1C[C@@H]2CCS[C@@H]2[C@@H](Cc2nnn[nH]2)C1

| conformer | shape | relative energy (kJ/mol) |
| --- | --- | --- |
| 1 | C7-C8-C9-C10 52°; C8-C9-C10-N11 80°; C4 on C3 axial; S6 on C7 equatorial; C9 on C8 equatorial | 0.0 |
| 2 | C7-C8-C9-C10 -113°; C8-C9-C10-N11 -117°; C4 on C3 axial; S6 on C7 equatorial; C9 on C8 equatorial | 1.5 |
| 3 | C7-C8-C9-C10 -167°; C8-C9-C10-N11 -95°; C4 on C3 axial; S6 on C7 equatorial; C9 on C8 equatorial | 2.2 |
| 4 | C7-C8-C9-C10 -170°; C8-C9-C10-N11 18°; C4 on C3 axial; S6 on C7 equatorial; C9 on C8 equatorial | 4.8 |